# Bonds broken and formed, computed (isolated molecules, 298.15 K, bond dissociation enthalpies in kcal/mol, ±0.4 kcal/mol)

CPS(C)(=O)=O + N -> CS(N)(=O)=O + CP
Broken: S-P in CPS(C)(=O)=O 53.3, N-H in N 107.2
Formed: S-N in CS(N)(=O)=O 78.4, P-H in CP 81.1
ΔH = 160.5 - 159.5 = 1.0 kcal/mol

CPS(C)=O + CCl -> C + CS(=O)PCCl
Broken: H-C in CPS(C)=O 98.5, C-Cl in CCl 83.6
Formed: H-C in C 104.7, C-Cl in CS(=O)PCCl 78.5
ΔH = 182.1 - 183.2 = -1.1 kcal/mol

CS(=O)PCCC(=O)O + C -> CC(=O)O + CCPS(C)=O
Broken: C-C in CS(=O)PCCC(=O)O 91.5, C-H in C 104.7
Formed: C-C in CC(=O)O 93.8, C-H in CCPS(C)=O 99.4
ΔH = 196.2 - 193.2 = 3.0 kcal/mol

CSCPCCO + Br -> OCCBr + CSCP
Broken: C-P in CSCPCCO 73.7, Br-H in Br 87.2
Formed: C-Br in OCCBr 72.4, P-H in CSCP 81.8
ΔH = 160.9 - 154.2 = 6.7 kcal/mol